# Reaction enthalpies from bond strengths, calculated (isolated molecules, 298.15 K, bond dissociation enthalpies in kJ/mol, ±2 kJ/mol)

CC(=O)NCC(C)CC#N + Cl → CC(=O)NCCl + CCCC#N
Broken: C-C in CC(=O)NCC(C)CC#N 355.2, Cl-H in Cl 431.1
Formed: C-Cl in CC(=O)NCCl 322.6, C-H in CCCC#N 419.3
ΔH = 786.3 - 741.9 = 44.4 kJ/mol